Reaction thermochemistry, calculated (gas phase, 298.15 K, ±0.8 kcal/mol)

{"reaction": "CSc1ncccc1[N+](=O)[O-] + O[N+](=O)[O-] -> CSc1ncc([N+](=O)[O-])cc1[N+](=O)[O-] + O", "type": "nitration of the aromatic ring with nitric acid", "reaction_enthalpy_kcal_per_mol": -26.3}
{"reaction": "CSc1ncccc1[N+](=O)[O-] + ClCl -> CSc1nccc(Cl)c1[N+](=O)[O-] + Cl", "type": "chlorination of the aromatic ring", "reaction_enthalpy_kcal_per_mol": -22.8}
{"reaction": "CSc1ncccc1[N+](=O)[O-] + ClCl -> CSc1ncc(Cl)cc1[N+](=O)[O-] + Cl", "type": "chlorination of the aromatic ring", "reaction_enthalpy_kcal_per_mol": -26.9}
{"reaction": "CSc1ncccc1[N+](=O)[O-] + O[N+](=O)[O-] -> CSc1nccc([N+](=O)[O-])c1[N+](=O)[O-] + O", "type": "nitration of the aromatic ring with nitric acid", "reaction_enthalpy_kcal_per_mol": -17.8}
{"reaction": "COC(CCO)(Cc1ccc(C#N)cc1)OC + O[N+](=O)[O-] -> COC(CCO)(Cc1ccc(C#N)c([N+](=O)[O-])c1)OC + O", "type": "nitration of the aromatic ring with nitric acid", "reaction_enthalpy_kcal_per_mol": -25.2}
{"reaction": "COC(CCO)(Cc1ccc(C#N)cc1)OC + ClCl -> COC(CCO)(OC)C(Cl)c1ccc(C#N)cc1 + Cl", "type": "chlorination of a saturated carbon", "reaction_enthalpy_kcal_per_mol": -23.6}
{"reaction": "COC(CCO)(Cc1ccc(C#N)cc1)OC + C -> C#N + COC(CCO)(Cc1ccc(C)cc1)OC", "type": "exchange of groups with methane", "reaction_enthalpy_kcal_per_mol": 8.0}
{"reaction": "COC(CCO)(Cc1ccc(C#N)cc1)OC + C -> COC(C)(CCO)OC + Cc1ccc(C#N)cc1", "type": "exchange of groups with methane", "reaction_enthalpy_kcal_per_mol": 1.1}
{"reaction": "COc1ccc(C=C=CC2CCC2)cc1 + Cl -> COc1ccc(C=C(Cl)CC2CCC2)cc1", "type": "addition of hydrogen chloride to the C=C bond", "reaction_enthalpy_kcal_per_mol": -24.1}
{"reaction": "COc1ccc(C=C=CC2CCC2)cc1 + ClCl -> COc1ccc(C=C=CC2CCC2)c(Cl)c1 + Cl", "type": "chlorination of the aromatic ring", "reaction_enthalpy_kcal_per_mol": -29.2}
{"reaction": "COc1ccc(C=C=CC2CCC2)cc1 + BrBr -> COc1ccc(C=C(Br)C(Br)C2CCC2)cc1", "type": "addition of bromine to the C=C bond", "reaction_enthalpy_kcal_per_mol": -38.9}
{"reaction": "COc1ccc(C=C=CC2CCC2)cc1 + [H][H] -> COc1ccc(C=CCC2CCC2)cc1", "type": "hydrogenation of the C=C bond", "reaction_enthalpy_kcal_per_mol": -38.6}
{"reaction": "O=CCNS(=O)(=O)Cc1ccccc1 + C -> CS(=O)(=O)NCC=O + Cc1ccccc1", "type": "exchange of groups with methane", "reaction_enthalpy_kcal_per_mol": 5.1}
{"reaction": "O=CCNS(=O)(=O)Cc1ccccc1 + ClCl -> O=CC(Cl)NS(=O)(=O)Cc1ccccc1 + Cl", "type": "chlorination of a saturated carbon", "reaction_enthalpy_kcal_per_mol": -28.7}
{"reaction": "O=CCNS(=O)(=O)Cc1ccccc1 + [H][H] -> O=S(=O)(Cc1ccccc1)NCCO", "type": "hydrogenation of the C=O bond", "reaction_enthalpy_kcal_per_mol": -18.5}
{"reaction": "O=CCNS(=O)(=O)Cc1ccccc1 + O[N+](=O)[O-] -> O=CCNS(=O)(=O)Cc1ccc([N+](=O)[O-])cc1 + O", "type": "nitration of the aromatic ring with nitric acid", "reaction_enthalpy_kcal_per_mol": -29.4}